**Effects of one substituent (computed, isolated molecules, 298.15 K, from a machine-learned potential, ±0.6 kcal/mol)**

**Bond dissociation enthalpy**

| substituent | molecule | product | bond dissociation enthalpy (kcal/mol) |
| --- | --- | --- | --- |
| H | CC(C)c1ccccn1 (2-isopropylpyridine) | CC(C)c1[c]cccn1 + [H] | 112.7 |
| methoxycarbonyl | COC(=O)c1cccc(C(C)C)n1 | COC(=O)c1cc[c]c(C(C)C)n1 + [H] | 113.0 |
| ethyl | CCc1cccc(C(C)C)n1 | CCc1cc[c]c(C(C)C)n1 + [H] | 113.1 |
| hydroxymethyl | CC(C)c1cccc(CO)n1 | CC(C)c1[c]ccc(CO)n1 + [H] | 113.7 |
| bromo | CC(C)c1cccc(Br)n1 | CC(C)c1[c]ccc(Br)n1 + [H] | 113.7 |
| mercapto | CC(C)c1cccc(S)n1 | CC(C)c1[c]ccc(S)n1 + [H] | 113.7 |
| nitro | CC(C)c1cccc([N+](=O)[O-])n1 | CC(C)c1[c]ccc([N+](=O)[O-])n1 + [H] | 113.9 |
| acetoxy | CC(=O)Oc1cccc(C(C)C)n1 | CC(=O)Oc1cc[c]c(C(C)C)n1 + [H] | 113.9 |
| acetamido | CC(=O)Nc1cccc(C(C)C)n1 | CC(=O)Nc1cc[c]c(C(C)C)n1 + [H] | 114.0 |
| amino | CC(C)c1cccc(N)n1 | CC(C)c1[c]ccc(N)n1 + [H] | 114.2 |
| fluoro | CC(C)c1cccc(F)n1 | CC(C)c1[c]ccc(F)n1 + [H] | 114.4 |
| hydroxy | CC(C)c1cccc(O)n1 | CC(C)c1[c]ccc(O)n1 + [H] | 114.4 |

**Proton affinity**

| substituent | molecule | product | proton affinity (kcal/mol) |
| --- | --- | --- | --- |
| nitro | CC(=O)c1nc([N+](=O)[O-])co1 | CC(=O)c1[nH+]c([N+](=O)[O-])co1 | 194.9 |
| trifluoromethyl | CC(=O)c1nc(C(F)(F)F)co1 | CC(=O)c1[nH+]c(C(F)(F)F)co1 | 198.8 |
| bromo | CC(=O)c1nc(Br)co1 | CC(=O)c1[nH+]c(Br)co1 | 205.8 |
| carboxy | CC(=O)c1nc(C(=O)O)co1 | CC(=O)c1[nH+]c(C(=O)O)co1 | 207.5 |
| acetyl | CC(=O)c1coc(C(C)=O)n1 | CC(=O)c1coc(C(C)=O)[nH+]1 | 208.8 |
| ethynyl | C#Cc1coc(C(C)=O)n1 | C#Cc1coc(C(C)=O)[nH+]1 | 209.4 |
| methoxycarbonyl | COC(=O)c1coc(C(C)=O)n1 | COC(=O)c1coc(C(C)=O)[nH+]1 | 210.7 |
| vinyl | C=Cc1coc(C(C)=O)n1 | C=Cc1coc(C(C)=O)[nH+]1 | 212.5 |
| ethyl | CCc1coc(C(C)=O)n1 | CCc1coc(C(C)=O)[nH+]1 | 215.1 |
| isopropyl | CC(=O)c1nc(C(C)C)co1 | CC(=O)c1[nH+]c(C(C)C)co1 | 216.2 |
| dimethylamino | CC(=O)c1nc(N(C)C)co1 | CC(=O)c1[nH+]c(N(C)C)co1 | 216.7 |
| aminomethyl | CC(=O)c1nc(CN)co1 | CC(=O)c1[nH+]c(CN)co1 | 218.3 |

| substituent | molecule | product | proton affinity (kcal/mol) |
| --- | --- | --- | --- |
| chloro | N#CC(O)CC(=O)CCl | N#CC(O)CC(=[OH+])CCl | 188.9 |
| bromo | N#CC(O)CC(=O)CBr | N#CC(O)CC(=[OH+])CBr | 190.5 |
| H | CC(=O)CC(O)C#N | CC(=[OH+])CC(O)C#N | 195.2 |
| propargyl | C#CCCC(=O)CC(O)C#N | C#CCCC(=[OH+])CC(O)C#N | 196.8 |
| methoxy | COCC(=O)CC(O)C#N | COCC(=[OH+])CC(O)C#N | 197.0 |
| methylthio | CSCC(=O)CC(O)C#N | CSCC(=[OH+])CC(O)C#N | 197.5 |
| 4-methoxyphenyl | COc1ccc(CC(=O)CC(O)C#N)cc1 | COc1ccc(CC(=[OH+])CC(O)C#N)cc1 | 204.8 |